Enthalpies of isomers (calculated, isolated molecules, 298.15 K, machine-learned potential, ±3 kJ/mol)

C9H10N8O2S2:

| isomer | ΔH relative to the lowest isomer listed (kJ/mol) |
| --- | --- |
| NCc1nc(S)cc2nc(NS(=O)(=O)c3ncn[nH]3)[nH]c12 | 0 |
| C=C(C(N)=O)n1nc(/C=N/O)nc1N(CS)c1ncns1 | 172 |
| NC[C@H]1C[C@H](Oc2nnns2)c2nnnc(C(N)=O)c2S1 | 240 |
| CS[C@](C)(Nc1nnon1)c1nsc(Oc2c[nH]cn2)n1 | 254 |

C9H14O3:

| isomer | ΔH relative to the lowest isomer listed (kJ/mol) |
| --- | --- |
| COC(C)(Cc1ccco1)OC | 0 |
| C#CCC(CC(C)=O)(OC)OC | 117 |
| CC#CC(CC(C)=O)(OC)OC | 118 |
| C#CCCC(OC)(OC)C(C)=O | 129 |